Bond lengths and angles, computed (gas phase, atoms numbered as in the SMILES, hydrogens last)

CN(C)C[C@@](N)(C#N)[C@@H]1CO1:

bond: length (Å)
C1-N2: 1.455
N2-C3: 1.458
N2-C4: 1.452
C4-C5: 1.546
C5-N6: 1.452
C5-C7: 1.477
C7#N8: 1.156
C5-C9: 1.521
C9-C10: 1.456
C10-O11: 1.442
O11-C9: 1.422

angle: value (degrees)
C1-N2-C3: 109.7
C1-N2-C4: 111.3
C3-N2-C4: 112.3
N2-C4-C5: 112.5
C4-C5-N6: 112.6
C4-C5-C7: 110.8
C4-C5-C9: 107.7
N6-C5-C7: 108.9
N6-C5-C9: 110.0
C7-C5-C9: 106.6
C5-C7-N8: 177.6
C5-C9-C10: 121.8
C5-C9-O11: 114.6
C10-C9-O11: 60.1

CN(C)C[C@@](N)(C#N)S(C)(=O)=O:

bond: length (Å)
C1-N2: 1.456
N2-C3: 1.457
N2-C4: 1.451
C4-C5: 1.533
C5-N6: 1.439
C5-C7: 1.466
C7#N8: 1.156
C5-S9: 1.862
S9-C10: 1.762
S9=O11: 1.436
S9=O12: 1.437

angle: value (degrees)
C1-N2-C3: 110.7
C1-N2-C4: 111.6
C3-N2-C4: 112.0
N2-C4-C5: 113.2
C4-C5-N6: 109.3
C4-C5-C7: 112.2
C4-C5-S9: 110.0
N6-C5-C7: 110.0
N6-C5-S9: 107.9
C7-C5-S9: 107.3
C5-C7-N8: 177.9
C5-S9-C10: 108.5
C5-S9-O11: 105.1
C5-S9-O12: 105.6

CN(C)C[C@@](N)(O)C#N:

bond: length (Å)
C1-N2: 1.460
N2-C3: 1.456
N2-C4: 1.454
C4-C5: 1.540
C5-N6: 1.435
C5-O7: 1.406
C5-C8: 1.490
C8#N9: 1.156

angle: value (degrees)
C1-N2-C3: 110.0
C1-N2-C4: 112.2
C3-N2-C4: 111.3
N2-C4-C5: 111.3
C4-C5-N6: 108.5
C4-C5-O7: 108.7
C4-C5-C8: 111.2
N6-C5-O7: 112.7
N6-C5-C8: 106.6
O7-C5-C8: 109.2
C5-C8-N9: 179.0

CN(C)C[C@@](N)([SiH3])C#N:

bond: length (Å)
C1-N2: 1.455
N2-C3: 1.457
N2-C4: 1.457
C4-C5: 1.537
C5-N6: 1.464
C5-Si7: 1.904
C5-C8: 1.472
C8#N9: 1.159

angle: value (degrees)
C1-N2-C3: 109.9
C1-N2-C4: 111.2
C3-N2-C4: 112.0
N2-C4-C5: 112.2
C4-C5-N6: 107.3
C4-C5-Si7: 109.6
C4-C5-C8: 111.5
N6-C5-Si7: 107.0
N6-C5-C8: 113.1
Si7-C5-C8: 108.2
C5-C8-N9: 176.4

COC(=O)[C@@](N)(C#N)CCC#N:

bond: length (Å)
C1-O2: 1.441
O2-C3: 1.324
C3=O4: 1.201
C3-C5: 1.540
C5-N6: 1.451
C5-C7: 1.479
C7#N8: 1.157
C5-C9: 1.543
C9-C10: 1.529
C10-C11: 1.463
C11#N12: 1.156

angle: value (degrees)
C1-O2-C3: 114.7
O2-C3-O4: 126.0
O2-C3-C5: 110.9
O4-C3-C5: 123.0
C3-C5-N6: 108.0
C3-C5-C7: 107.3
C3-C5-C9: 111.4
N6-C5-C7: 112.3
N6-C5-C9: 110.2
C7-C5-C9: 107.6
C5-C7-N8: 176.7
C5-C9-C10: 112.9
C9-C10-C11: 113.4
C10-C11-N12: 179.2

COC(=O)[C@@](N)(C#N)CCCO:

bond: length (Å)
C1-O2: 1.437
O2-C3: 1.327
C3=O4: 1.203
C3-C5: 1.539
C5-N6: 1.465
C5-C7: 1.470
C7#N8: 1.156
C5-C9: 1.548
C9-C10: 1.528
C10-C11: 1.524
C11-O12: 1.413

angle: value (degrees)
C1-O2-C3: 114.8
O2-C3-O4: 125.2
O2-C3-C5: 112.2
O4-C3-C5: 122.5
C3-C5-N6: 110.4
C3-C5-C7: 109.5
C3-C5-C9: 106.9
N6-C5-C7: 109.3
N6-C5-C9: 110.0
C7-C5-C9: 110.7
C5-C7-N8: 178.6
C5-C9-C10: 115.8
C9-C10-C11: 115.5
C10-C11-O12: 112.7